# Electron affinities of radicals, calculated (isolated molecules, 298.15 K, ±1.9 kJ/mol)

radical	anion	electron affinity (kJ/mol)
[NH]C1COC(CN)C1	[NH-]C1COC(CN)C1	108
[NH]CC1CC(F)CO1	[NH-]CC1CC(F)CO1	109
[NH]CC1CC(N)CO1	[NH-]CC1CC(N)CO1	119